# Binding of pairs of molecules, calculated (gas phase, best geometry found, against the relaxed molecules far apart, machine-learned potential, ±0.004 eV)

| pair | interaction energy (eV) | closest contact |
| --- | --- | --- |
| N=C=NCBr with Cl | -0.215 | N···H 1.99 Å |
| C[C@@H](N)CC=O with CC=O | -0.221 | O···H 2.37 Å |
| C=C[C@@H]1CC1=O with C#N | -0.240 | O···H 2.06 Å |
| C#C[C@@H](O)Cl with c1ccsc1 | -0.240 | H···C 2.35 Å |
| C#CC(F)F with OC=O | -0.248 | F···H 1.95 Å |
| CSCC1CC1 with N#Cc1ccccc1 | -0.254 | H···N 2.58 Å |
| NC(N)=O with c1ccc2ccccc2c1 | -0.268 | H···C 2.71 Å |
| C[C@@H](O)C(=O)O with F | -0.416 | O···H 1.67 Å |